Geometry, calculated (isolated molecules, Å, at the energy minimum)

NCN[C@H](CO)C(=O)O, C4H10N2O3:

Rotational constants (GHz): 2.360, 1.314, 1.043

19
NCN[C@H](CO)C(=O)O
H 1.0143 0.3596 -1.8433
C -0.8021 -0.5665 -1.2910
H -1.4168 0.2464 -1.6863
H -1.7926 1.9978 0.8806
C -0.0561 1.0181 1.2975
C 1.4843 -1.0461 -0.3562
H -0.6483 -1.3011 -2.0779
H 2.1418 -2.7471 -0.7398
N -1.5179 1.1058 1.2718
H 0.2074 0.0531 1.7335
C 0.5537 0.0267 -0.9079
O 2.1506 -0.9447 0.6408
O -1.4403 -1.2254 -0.2252
H -1.8875 1.0521 2.2126
H 1.3736 1.6210 0.0174
H -1.7514 -0.5167 0.3666
O 1.5273 -2.1282 -1.1538
H 0.3991 1.7995 1.9096
N 0.4609 1.1959 -0.0490

O=C(Cc1cc[nH]c1)c1ccccc1, C12H11NO:

Rotational constants (GHz): 1.285, 0.448, 0.382

25
O=C(Cc1cc[nH]c1)c1ccccc1
C 0.1371 -1.4900 -1.2749
O 2.2912 -0.5066 -1.4431
H -2.8352 -1.6068 -1.0030
C 0.1451 0.1964 2.7579
C 1.2880 -0.2224 0.6731
H 1.3229 1.0942 4.3100
C 1.3279 -0.7253 -0.7342
C 2.4695 0.7880 2.5196
C 1.3131 0.7272 3.2933
C -2.3663 -0.7436 -1.4447
H -2.2533 2.1213 -2.8148
H 3.3379 0.3644 0.5920
H 3.3784 1.1978 2.9365
C -0.9710 -0.5460 -1.6446
H -0.7553 0.1564 3.3540
C -3.0156 0.3655 -1.9297
H 0.4881 -2.0480 -2.1419
C 2.4550 0.3214 1.2135
N -2.0673 1.2237 -2.4111
H 0.0671 1.2059 -2.5517
H -0.2229 -2.2031 -0.5329
H -0.7837 -0.6791 1.0384
H -4.0618 0.6082 -1.9726
C 0.1323 -0.2832 1.4528
C -0.8211 0.6838 -2.2421